## Bond dissociation enthalpy by substituent, computed (gas phase, 298.15 K, machine-learned potential, ±0.5 kcal/mol)

| substituent | molecule | product | bond dissociation enthalpy (kcal/mol) |
| --- | --- | --- | --- |
| H | CSCC(=O)SC | CSC[C]=O + C[S] | 75.0 |
| methoxymethyl | COCCSC(=O)CSC | COCC[S] + CSC[C]=O | 75.9 |
| cyclopropyl | CSCC(=O)SCC1CC1 | CSC[C]=O + [S]CC1CC1 | 76.1 |
| carboxymethyl | CSCC(=O)SCCC(=O)O | CSC[C]=O + O=C(O)CC[S] | 76.6 |
| 2-hydroxyethyl | CSCC(=O)SCCCO | CSC[C]=O + OCCC[S] | 76.9 |
| 4-chlorophenyl | CSCC(=O)SCc1ccc(Cl)cc1 | CSC[C]=O + [S]Cc1ccc(Cl)cc1 | 77.3 |
| 4-cyanophenyl | CSCC(=O)SCc1ccc(C#N)cc1 | CSC[C]=O + N#Cc1ccc(C[S])cc1 | 77.3 |
| methylsulfonyl | CSCC(=O)SCS(C)(=O)=O | CSC[C]=O + CS(=O)(=O)C[S] | 77.4 |

| substituent | molecule | product | bond dissociation enthalpy (kcal/mol) |
| --- | --- | --- | --- |
| dimethylamino | CN(C)c1cccc2cc(C#N)[nH]c12 | CN(C)c1c[c]cc2cc(C#N)[nH]c12 + [H] | 112.9 |
| methoxy | COc1cccc2cc(C#N)[nH]c12 | COc1c[c]cc2cc(C#N)[nH]c12 + [H] | 113.1 |
| amino | N#Cc1cc2cccc(N)c2[nH]1 | N#Cc1cc2c[c]cc(N)c2[nH]1 + [H] | 113.1 |
| tert-butyl | CC(C)(C)c1cccc2cc(C#N)[nH]c12 | CC(C)(C)c1c[c]cc2cc(C#N)[nH]c12 + [H] | 113.1 |
| isopropyl | CC(C)c1cccc2cc(C#N)[nH]c12 | CC(C)c1c[c]cc2cc(C#N)[nH]c12 + [H] | 113.1 |
| cyclopropyl | N#Cc1cc2cccc(C3CC3)c2[nH]1 | N#Cc1cc2c[c]cc(C3CC3)c2[nH]1 + [H] | 113.2 |
| ethyl | CCc1cccc2cc(C#N)[nH]c12 | CCc1c[c]cc2cc(C#N)[nH]c12 + [H] | 113.2 |
| benzyl | N#Cc1cc2cccc(Cc3ccccc3)c2[nH]1 | N#Cc1cc2c[c]cc(Cc3ccccc3)c2[nH]1 + [H] | 113.2 |
| aminomethyl | N#Cc1cc2cccc(CN)c2[nH]1 | N#Cc1cc2c[c]cc(CN)c2[nH]1 + [H] | 113.2 |
| methylthio | CSc1cccc2cc(C#N)[nH]c12 | CSc1c[c]cc2cc(C#N)[nH]c12 + [H] | 113.3 |
| phenyl | N#Cc1cc2cccc(-c3ccccc3)c2[nH]1 | N#Cc1cc2c[c]cc(-c3ccccc3)c2[nH]1 + [H] | 113.3 |
| hydroxy | N#Cc1cc2cccc(O)c2[nH]1 | N#Cc1cc2c[c]cc(O)c2[nH]1 + [H] | 113.3 |
| hydroxymethyl | N#Cc1cc2cccc(CO)c2[nH]1 | N#Cc1cc2c[c]cc(CO)c2[nH]1 + [H] | 113.3 |
| H | N#Cc1cc2ccccc2[nH]1 | N#Cc1cc2c[c]ccc2[nH]1 + [H] | 113.4 |
| mercapto | N#Cc1cc2cccc(S)c2[nH]1 | N#Cc1cc2c[c]cc(S)c2[nH]1 + [H] | 113.4 |
| vinyl | C=Cc1cccc2cc(C#N)[nH]c12 | C=Cc1c[c]cc2cc(C#N)[nH]c12 + [H] | 113.4 |
| acetoxy | CC(=O)Oc1cccc2cc(C#N)[nH]c12 | CC(=O)Oc1c[c]cc2cc(C#N)[nH]c12 + [H] | 113.4 |
| bromo | N#Cc1cc2cccc(Br)c2[nH]1 | N#Cc1cc2c[c]cc(Br)c2[nH]1 + [H] | 113.5 |
| chloro | N#Cc1cc2cccc(Cl)c2[nH]1 | N#Cc1cc2c[c]cc(Cl)c2[nH]1 + [H] | 113.5 |
| ethynyl | C#Cc1cccc2cc(C#N)[nH]c12 | C#Cc1c[c]cc2cc(C#N)[nH]c12 + [H] | 113.5 |
| carbamoyl | N#Cc1cc2cccc(C(N)=O)c2[nH]1 | N#Cc1cc2c[c]cc(C(N)=O)c2[nH]1 + [H] | 113.6 |
| acetyl | CC(=O)c1cccc2cc(C#N)[nH]c12 | CC(=O)c1c[c]cc2cc(C#N)[nH]c12 + [H] | 113.6 |
| fluoro | N#Cc1cc2cccc(F)c2[nH]1 | N#Cc1cc2c[c]cc(F)c2[nH]1 + [H] | 113.6 |
| acetamido | CC(=O)Nc1cccc2cc(C#N)[nH]c12 | CC(=O)Nc1c[c]cc2cc(C#N)[nH]c12 + [H] | 113.6 |
| methoxycarbonyl | COC(=O)c1cccc2cc(C#N)[nH]c12 | COC(=O)c1c[c]cc2cc(C#N)[nH]c12 + [H] | 113.6 |
| carboxy | N#Cc1cc2cccc(C(=O)O)c2[nH]1 | N#Cc1cc2c[c]cc(C(=O)O)c2[nH]1 + [H] | 113.7 |
| formyl | N#Cc1cc2cccc(C=O)c2[nH]1 | N#Cc1cc2c[c]cc(C=O)c2[nH]1 + [H] | 113.8 |
| methylsulfonyl | CS(=O)(=O)c1cccc2cc(C#N)[nH]c12 | CS(=O)(=O)c1c[c]cc2cc(C#N)[nH]c12 + [H] | 113.9 |
| cyano | N#Cc1cc2cccc(C#N)c2[nH]1 | N#Cc1cc2c[c]cc(C#N)c2[nH]1 + [H] | 114.0 |
| trifluoromethyl | N#Cc1cc2cccc(C(F)(F)F)c2[nH]1 | N#Cc1cc2c[c]cc(C(F)(F)F)c2[nH]1 + [H] | 114.0 |
| nitro | N#Cc1cc2cccc([N+](=O)[O-])c2[nH]1 | N#Cc1cc2c[c]cc([N+](=O)[O-])c2[nH]1 + [H] | 114.2 |

| substituent | molecule | product | bond dissociation enthalpy (kcal/mol) |
| --- | --- | --- | --- |
| isopropyl | CC(C)C1CCCO1 | CC(C)C1C[CH]CO1 + [H] | 97.7 |
| methyl | CC1CCCO1 | CC1C[CH]CO1 + [H] | 97.8 |
| H | C1CCOC1 | [CH]1CCOC1 + [H] | 97.8 |
| ethyl | CCC1CCCO1 | CCC1C[CH]CO1 + [H] | 97.8 |
| diazomethyl | [N-]=[N+]=CC1CCCO1 | [N-]=[N+]=CC1C[CH]CO1 + [H] | 97.9 |
| dimethoxyphosphoryloxy | COP(=O)(OC)OC1CCCO1 | COP(=O)(OC)OC1C[CH]CO1 + [H] | 97.9 |
| tert-butyl | CC(C)(C)C1CCCO1 | CC(C)(C)C1C[CH]CO1 + [H] | 98.0 |
| mercapto | SC1CCCO1 | SC1C[CH]CO1 + [H] | 98.0 |
| vinyl | C=CC1CCCO1 | C=CC1C[CH]CO1 + [H] | 98.1 |
| dimethylamino | CN(C)C1CCCO1 | CN(C)C1C[CH]CO1 + [H] | 98.1 |
| hydroxymethyl | OCC1CCCO1 | OCC1C[CH]CO1 + [H] | 98.1 |
| ethynyl | C#CC1CCCO1 | C#CC1C[CH]CO1 + [H] | 98.1 |
| methoxy | COC1CCCO1 | COC1C[CH]CO1 + [H] | 98.3 |
| cyano | N#CC1CCCO1 | N#CC1C[CH]CO1 + [H] | 98.3 |
| aminomethyl | NCC1CCCO1 | NCC1C[CH]CO1 + [H] | 98.3 |
| acetyl | CC(=O)C1CCCO1 | CC(=O)C1C[CH]CO1 + [H] | 98.3 |
| methoxycarbonyl | COC(=O)C1CCCO1 | COC(=O)C1C[CH]CO1 + [H] | 98.3 |
| hydroxy | OC1CCCO1 | OC1C[CH]CO1 + [H] | 98.4 |
| benzyl | c1ccc(CC2CCCO2)cc1 | [CH]1COC(Cc2ccccc2)C1 + [H] | 98.4 |
| azidocarbonyl | [N-]=[N+]=NC(=O)C1CCCO1 | [N-]=[N+]=NC(=O)C1C[CH]CO1 + [H] | 98.4 |
| acetoxy | CC(=O)OC1CCCO1 | CC(=O)OC1C[CH]CO1 + [H] | 98.5 |
| dimethylphosphoryl | CP(C)(=O)C1CCCO1 | CP(C)(=O)C1C[CH]CO1 + [H] | 98.5 |
| methylperoxy | COOC1CCCO1 | COOC1C[CH]CO1 + [H] | 98.5 |
| azido | [N-]=[N+]=NC1CCCO1 | [N-]=[N+]=NC1C[CH]CO1 + [H] | 98.5 |
| nitrosooxy | O=NOC1CCCO1 | O=NOC1C[CH]CO1 + [H] | 98.6 |
| chloro | ClC1CCCO1 | ClC1C[CH]CO1 + [H] | 98.6 |
| nitroamino | O=[N+]([O-])NC1CCCO1 | O=[N+]([O-])NC1C[CH]CO1 + [H] | 98.6 |
| hydroperoxy | OOC1CCCO1 | OOC1C[CH]CO1 + [H] | 98.6 |
| bromo | BrC1CCCO1 | BrC1C[CH]CO1 + [H] | 98.7 |
| nitrooxy | O=[N+]([O-])OC1CCCO1 | O=[N+]([O-])OC1C[CH]CO1 + [H] | 98.7 |
| carbamoyl | NC(=O)C1CCCO1 | NC(=O)C1C[CH]CO1 + [H] | 98.8 |
| methylsulfonyloxy | CS(=O)(=O)OC1CCCO1 | CS(=O)(=O)OC1C[CH]CO1 + [H] | 98.8 |
| trifluoromethyl | FC(F)(F)C1CCCO1 | FC(F)(F)C1C[CH]CO1 + [H] | 98.8 |
| acetamido | CC(=O)NC1CCCO1 | CC(=O)NC1C[CH]CO1 + [H] | 98.9 |
| methylsulfonyl | CS(=O)(=O)C1CCCO1 | CS(=O)(=O)C1C[CH]CO1 + [H] | 98.9 |
| dimethoxyphosphoryl | COP(=O)(OC)C1CCCO1 | COP(=O)(OC)C1C[CH]CO1 + [H] | 98.9 |
| phosphono | O=P(O)(O)C1CCCO1 | O=P(O)(O)C1C[CH]CO1 + [H] | 99.1 |
| sulfooxy | O=S(=O)(O)OC1CCCO1 | O=S(=O)(O)OC1C[CH]CO1 + [H] | 99.2 |
| carboxy | O=C(O)C1CCCO1 | O=C(O)C1C[CH]CO1 + [H] | 99.3 |
| phosphonooxy | O=P(O)(O)OC1CCCO1 | O=P(O)(O)OC1C[CH]CO1 + [H] | 99.4 |